Geometry of OCC(=S)OC(F)(F)F, C3H3F3O2S (calculated, gas phase, Å, at the energy minimum):

12
OCC(=S)OC(F)(F)F
O 2.05 -1.78 -0.35
C 0.80 -1.42 0.16
C 0.38 -0.02 -0.18
S 1.25 1.03 -1.04
O -0.86 0.17 0.36
C -1.53 1.37 0.22
F -2.67 1.22 0.86
F -1.78 1.65 -1.04
F -0.87 2.37 0.77
H 2.40 -1.00 -0.81
H 0.03 -2.09 -0.21
H 0.80 -1.49 1.26

Rotational constants (GHz): 2.665, 0.880, 0.751